**Computed conformers (isolated molecules, atoms numbered as in the SMILES, hydrogens last, machine-learned potential, ±0.4 kJ/mol)**

**CS[C@@H](F)CC(C)=O**

{"conformer": "1", "shape": "C1-S2-C3-F4 67°; S2-C3-C5-C6 180°; C3-C5-C6-C7 112°", "delta_e_kj_per_mol": 0.0}
{"conformer": "2", "shape": "C1-S2-C3-F4 74°; S2-C3-C5-C6 75°; C3-C5-C6-C7 -132°", "delta_e_kj_per_mol": 0.0}
{"conformer": "3", "shape": "C1-S2-C3-F4 75°; S2-C3-C5-C6 80°; C3-C5-C6-C7 -155°", "delta_e_kj_per_mol": 0.2}
{"conformer": "4", "shape": "C1-S2-C3-F4 -74°; S2-C3-C5-C6 53°; C3-C5-C6-C7 59°", "delta_e_kj_per_mol": 3.0}
{"conformer": "5", "shape": "C1-S2-C3-F4 -62°; S2-C3-C5-C6 66°; C3-C5-C6-C7 -119°", "delta_e_kj_per_mol": 4.0}

**CS[C@@H](F)CCCO**

{"conformer": "1", "shape": "C1-S2-C3-F4 68°; S2-C3-C5-C6 -50°; C3-C5-C6-C7 -56°; C5-C6-C7-O8 -52°; C6-C7-O8-H19 81°", "delta_e_kj_per_mol": 0.0}
{"conformer": "2", "shape": "C1-S2-C3-F4 63°; S2-C3-C5-C6 164°; C3-C5-C6-C7 64°; C5-C6-C7-O8 -78°; C6-C7-O8-H19 77°", "delta_e_kj_per_mol": 2.9}
{"conformer": "3", "shape": "C1-S2-C3-F4 67°; S2-C3-C5-C6 -171°; C3-C5-C6-C7 -56°; C5-C6-C7-O8 -54°; C6-C7-O8-H19 -66°", "delta_e_kj_per_mol": 3.1}
{"conformer": "4", "shape": "C1-S2-C3-F4 67°; S2-C3-C5-C6 -59°; C3-C5-C6-C7 -174°; C5-C6-C7-O8 -61°; C6-C7-O8-H19 179°", "delta_e_kj_per_mol": 3.2}
{"conformer": "5", "shape": "C1-S2-C3-F4 67°; S2-C3-C5-C6 -59°; C3-C5-C6-C7 -179°; C5-C6-C7-O8 -61°; C6-C7-O8-H19 -66°", "delta_e_kj_per_mol": 3.4}

**CS[C@@H](F)CCCl**

{"conformer": "1", "shape": "C1-S2-C3-F4 67°; S2-C3-C5-C6 179°; C3-C5-C6-Cl7 -67°", "delta_e_kj_per_mol": 0.0}
{"conformer": "2", "shape": "C1-S2-C3-F4 72°; S2-C3-C5-C6 67°; C3-C5-C6-Cl7 62°", "delta_e_kj_per_mol": 1.8}
{"conformer": "3", "shape": "C1-S2-C3-F4 66°; S2-C3-C5-C6 -180°; C3-C5-C6-Cl7 -179°", "delta_e_kj_per_mol": 4.4}
{"conformer": "4", "shape": "C1-S2-C3-F4 67°; S2-C3-C5-C6 -61°; C3-C5-C6-Cl7 -176°", "delta_e_kj_per_mol": 4.4}
{"conformer": "5", "shape": "C1-S2-C3-F4 -65°; S2-C3-C5-C6 61°; C3-C5-C6-Cl7 63°", "delta_e_kj_per_mol": 4.6}